## Bond dissociation enthalpies (calculated, gas phase, 298.15 K, machine-learned potential, ±1.9 kJ/mol)

### NC(=O)C1C=CC1

| bond | radicals formed | bond dissociation enthalpy (kJ/mol) |
| --- | --- | --- |
| C-N | amino radical ([NH2]) + O=[C]C1C=CC1 | 413 |
| C-C | N[C]=O + [CH]1C=CC1 | 327 |
| N-H | [NH]C(=O)C1C=CC1 + hydrogen atom ([H]) | 470 |
| C-H | NC(=O)[C]1C=CC1 + hydrogen atom ([H]) | 362 |
| C-H | NC(=O)C1[C]=CC1 + hydrogen atom ([H]) | 467 |
| C-H | NC(=O)C1C=[C]C1 + hydrogen atom ([H]) | 466 |
| C-H | NC(=O)C1[CH]C=C1 + hydrogen atom ([H]) | 382 |

### O=CC(S)CCF

| bond | radicals formed | bond dissociation enthalpy (kJ/mol) |
| --- | --- | --- |
| C-C | formyl radical ([CH]=O) + FCC[CH]S | 326 |
| C-S | O=C[CH]CCF + sulfanyl radical ([SH]) | 275 |
| C-C | O=C[CH]S + [CH2]CF | 301 |
| C-C | [CH2]C(S)C=O + [CH2]F | 383 |
| C-F | [CH2]CC(S)C=O + fluorine atom ([F]) | 474 |
| C-H | O=[C]C(S)CCF + hydrogen atom ([H]) | 381 |
| C-H | O=C[C](S)CCF + hydrogen atom ([H]) | 337 |
| S-H | O=CC([S])CCF + hydrogen atom ([H]) | 367 |
| C-H | O=CC(S)[CH]CF + hydrogen atom ([H]) | 416 |
| C-H | O=CC(S)C[CH]F + hydrogen atom ([H]) | 417 |

### C=CC(=O)OCCC

| bond | radicals formed | bond dissociation enthalpy (kJ/mol) |
| --- | --- | --- |
| C-C | vinyl radical ([CH]=C) + CCCO[C]=O | 437 |
| C-O | C=C[C]=O + CCC[O] | 418 |
| C-O | C=CC([O])=O + [CH2]CC | 378 |
| C-C | [CH2]OC(=O)C=C + ethyl radical ([CH2]C) | 372 |
| C-C | [CH2]COC(=O)C=C + methyl radical ([CH3]) | 380 |
| C-H | [CH]=CC(=O)OCCC + hydrogen atom ([H]) | 470 |
| C-H | C=[C]C(=O)OCCC + hydrogen atom ([H]) | 469 |
| C-H | C=CC(=O)O[CH]CC + hydrogen atom ([H]) | 409 |
| C-H | C=CC(=O)OC[CH]C + hydrogen atom ([H]) | 416 |
| C-H | [CH2]CCOC(=O)C=C + hydrogen atom ([H]) | 426 |

### CC(C)CN=C=N

| bond | radicals formed | bond dissociation enthalpy (kJ/mol) |
| --- | --- | --- |
| C-C | methyl radical ([CH3]) + C[CH]CN=C=N | 376 |
| C-C | isopropyl radical (C[CH]C) + [CH2]N=C=N | 342 |
| C-N | [CH2]C(C)C + [N]=C=N | 316 |
| C-H | [CH2]C(C)CN=C=N + hydrogen atom ([H]) | 428 |
| C-H | C[C](C)CN=C=N + hydrogen atom ([H]) | 411 |
| C-H | CC(C)[CH]N=C=N + hydrogen atom ([H]) | 386 |
| N-H | CC(C)CN=C=[N] + hydrogen atom ([H]) | 371 |

### C=COC(=O)CS(C)=O

| bond | radicals formed | bond dissociation enthalpy (kJ/mol) |
| --- | --- | --- |
| C-O | vinyl radical ([CH]=C) + CS(=O)CC([O])=O | 426 |
| C-O | C=C[O] + CS(=O)C[C]=O | 317 |
| C-C | C=CO[C]=O + [CH2]S(C)=O | 380 |
| C-S | [CH2]C(=O)OC=C + C[S]=O | 198 |
| C-S | C=COC(=O)C[S]=O + methyl radical ([CH3]) | 232 |
| C-H | [CH]=COC(=O)CS(C)=O + hydrogen atom ([H]) | 478 |
| C-H | C=[C]OC(=O)CS(C)=O + hydrogen atom ([H]) | 474 |
| C-H | C=COC(=O)[CH]S(C)=O + hydrogen atom ([H]) | 394 |
| C-H | [CH2]S(=O)CC(=O)OC=C + hydrogen atom ([H]) | 427 |

### C1CNC2SCNC2C1

| bond | radicals formed | bond dissociation enthalpy (kJ/mol) |
| --- | --- | --- |
| C-H | [CH]1CNC2SCNC2C1 + hydrogen atom ([H]) | 416 |
| C-H | [CH]1CCC2NCSC2N1 + hydrogen atom ([H]) | 390 |
| N-H | C1C[N]C2SCNC2C1 + hydrogen atom ([H]) | 404 |
| C-H | C1CN[C]2SCNC2C1 + hydrogen atom ([H]) | 374 |
| C-H | [CH]1NC2CCCNC2S1 + hydrogen atom ([H]) | 380 |
| N-H | C1CNC2SC[N]C2C1 + hydrogen atom ([H]) | 390 |
| C-H | C1CNC2SCN[C]2C1 + hydrogen atom ([H]) | 397 |
| C-H | [CH]1CCNC2SCNC12 + hydrogen atom ([H]) | 411 |